Electron affinities of radicals (calculated, isolated molecules, 298.15 K, machine-learned potential, ±0.5 kcal/mol):

radical	anion	electron affinity (kcal/mol)
C=Cc1csc(C[NH])n1	C=Cc1csc(C[NH-])n1	33.2
C=Cc1csc([NH])n1	C=Cc1csc([NH-])n1	50.4
C=Cc1csc(C[O])n1	C=Cc1csc(C[O-])n1	59.3